Computed positions (bohr) and forces (hartree/bohr, ±0.00018), a distorted molecule. Atoms in the order of the SMILES, hydrogens last

**C=C/C=C(/C(=O)NC(C)=O)S(C)(=O)=O**

Energy above the relaxed shape: 0.0120 hartree

atom x y z Fx Fy Fz
C1 -7.652 2.003 -1.725 0.0020 -0.0002 0.0042
C2 -5.397 1.090 -2.433 -0.0097 -0.0013 -0.0350
C3 -3.417 0.629 -0.728 -0.0372 0.0271 0.0992
C4 -1.080 -0.200 -0.714 0.0345 -0.0154 -0.0203
C5 0.390 -0.304 1.741 -0.0036 0.0017 0.0031
O6 -0.338 0.892 3.558 -0.0004 -0.0001 -0.0012
N7 2.514 -1.789 1.739 -0.0008 0.0001 -0.0018
C8 4.294 -2.130 3.683 0.0005 0.0005 0.0012
C9 4.006 -0.664 6.086 -0.0005 -0.0004 -0.0006
O10 6.003 -3.595 3.302 -0.0003 -0.0001 -0.0003
S11 0.351 -1.074 -3.605 0.0057 -0.0005 0.0002
C12 2.609 1.336 -4.070 -0.0004 0.0004 -0.0007
O13 -1.450 -0.931 -5.614 -0.0003 0.0002 0.0008
O14 1.697 -3.401 -3.204 0.0012 -0.0022 -0.0008
H15 -8.056 2.424 0.235 0.0004 -0.0002 0.0002
H16 -9.131 2.344 -3.088 0.0008 -0.0003 -0.0004
H17 -4.999 0.662 -4.384 -0.0055 0.0014 -0.0037
H18 -4.017 1.153 1.385 0.0128 -0.0107 -0.0436
H19 2.823 -2.896 0.203 -0.0001 -0.0001 -0.0004
H20 3.871 1.350 5.707 0.0001 0.0003 -0.0001
H21 2.263 -1.197 7.035 0.0000 0.0001 0.0001
H22 5.631 -1.086 7.260 0.0002 -0.0001 0.0002
H23 1.631 3.130 -4.278 0.0002 -0.0003 -0.0001
H24 3.906 1.366 -2.478 0.0001 -0.0001 0.0000
H25 3.604 0.840 -5.800 0.0003 0.0002 0.0000